**Calculated electron affinities of radicals (gas phase, 298.15 K, ±2 kJ/mol)**

radical	anion	electron affinity (kJ/mol)
C[N]c1cccc(C(C)(C)C)c1	C[N-]c1cccc(C(C)(C)C)c1	155
[NH]c1ccc2nc(N)[nH]c2c1	[NH-]c1ccc2nc(N)[nH]c2c1	133
[NH]c1nc2ccc(N)cc2[nH]1	[NH-]c1nc2ccc(N)cc2[nH]1	185
NC1=Nc2ccc(N)cc2[N]1	Nc1ccc2nc(N)[n-]c2c1	221
[NH]Cc1cnc(C(=O)O)nc1	[NH-]Cc1cnc(C(=O)O)nc1	181
NCc1cnc(C([O])=O)nc1	NCc1cnc(C(=O)[O-])nc1	344
O=C([N]c1ccccn1)c1cccc(O)c1	O=C([N-]c1ccccn1)c1cccc(O)c1	313
[O]c1cccc(C(=O)Nc2ccccn2)c1	O=C(Nc1ccccn1)c1cccc([O-])c1	264